Calculated positions (Å), relaxed molecules. Atoms in the order of the SMILES, hydrogens last

atom	x (Å)	y (Å)	z (Å)
C1	-1.345	0.015	1.973
C2	-0.405	-0.910	1.202
C3	0.999	-0.838	1.801
C4	-0.911	-2.348	1.311
C5	-0.358	-0.534	-0.286
O6	-1.664	-0.690	-0.819
C7	0.142	0.877	-0.561
C8	0.249	1.190	-2.032
O9	-0.211	0.474	-2.899
C10	0.989	2.451	-2.411
S11	2.770	2.103	-2.461
H12	-1.444	-0.331	3.002
H13	-0.966	1.038	2.007
H14	-2.333	0.026	1.516
H15	1.704	-1.441	1.225
H16	1.378	0.182	1.843
H17	0.985	-1.225	2.820
H18	-0.923	-2.662	2.356
H19	-0.260	-3.029	0.760
H20	-1.917	-2.439	0.907
H21	0.325	-1.239	-0.779
H22	-1.577	-0.557	-1.769
H23	1.120	1.062	-0.112
H24	-0.551	1.608	-0.134
H25	0.866	3.226	-1.656
H26	0.644	2.811	-3.376
H27	2.695	1.180	-3.427

Bonds of each atom but hydrogen, with their lengths:
C1: C2 1.528, H12 1.090, H13 1.091, H14 1.089
C2: C1 1.528, C3 1.528, C4 1.528, C5 1.535
C3: C2 1.528, H15 1.092, H16 1.089, H17 1.090
C4: C2 1.528, H18 1.091, H19 1.091, H20 1.088
C5: C2 1.535, O6 1.419, C7 1.522, H21 1.098
O6: C5 1.419, H22 0.963
C7: C5 1.522, C8 1.508, H23 1.092, H24 1.094
C8: C7 1.508, O9 1.215, C10 1.510
O9: C8 1.215
C10: C8 1.510, S11 1.815, H25 1.089, H26 1.086
S11: C10 1.815, H27 1.338

Double bond: C8=O9

SMILES: CC(C)(C)[C@@H](O)CC(=O)CS

atom	x (Å)	y (Å)	z (Å)
C1	3.794	2.451	0.825
C2	2.466	2.149	0.144
C3	1.837	0.858	0.646
C4	0.509	0.532	-0.023
C5	-0.110	-0.773	0.478
Si6	-1.747	-1.239	-0.308
C7	-3.016	0.094	0.026
C8	-1.530	-1.436	-2.156
C9	-2.336	-2.852	0.431
H10	4.512	1.652	0.643
H11	4.230	3.382	0.463
H12	3.663	2.539	1.904
H13	2.614	2.081	-0.937
H14	1.771	2.976	0.309
H15	2.532	0.028	0.484
H16	1.687	0.924	1.727
H17	0.659	0.480	-1.105
H18	-0.186	1.360	0.148
H19	0.596	-1.596	0.317
H20	-0.255	-0.715	1.563
H21	-2.731	1.042	-0.432
H22	-3.990	-0.187	-0.374
H23	-3.133	0.265	1.098
H24	-1.216	-0.502	-2.622
H25	-0.778	-2.193	-2.385
H26	-2.464	-1.744	-2.627
H27	-3.285	-3.165	-0.006
H28	-1.613	-3.652	0.263
H29	-2.481	-2.757	1.508

Bonds of each atom but hydrogen, with their lengths:
C1: C2 1.523, H10 1.090, H11 1.090, H12 1.090
C2: C1 1.523, C3 1.521, H13 1.093, H14 1.093
C3: C2 1.521, C4 1.522, H15 1.095, H16 1.093
C4: C3 1.522, C5 1.529, H17 1.094, H18 1.094
C5: C4 1.529, Si6 1.875, H19 1.096, H20 1.096
Si6: C5 1.875, C7 1.871, C8 1.871, C9 1.869
C7: Si6 1.871, H21 1.091, H22 1.090, H23 1.092
C8: Si6 1.871, H24 1.090, H25 1.091, H26 1.090
C9: Si6 1.869, H27 1.091, H28 1.091, H29 1.091

SMILES: CCCCC[Si](C)(C)C

atom	x (Å)	y (Å)	z (Å)
C1	2.209	-2.238	-1.741
C2	1.962	-1.601	-0.749
C3	1.657	-0.833	0.460
N4	0.495	0.019	0.265
C5	-0.500	-0.188	1.057
C6	-1.729	0.553	1.001
C7	-1.978	1.519	0.077
N8	-1.103	1.927	-0.862
H9	2.425	-2.798	-2.616
H10	2.517	-0.202	0.693
H11	1.519	-1.525	1.299
H12	-0.434	-0.970	1.821
H13	-2.499	0.316	1.717
H14	-2.935	2.024	0.076
H15	-0.220	1.432	-0.919
H16	-1.388	2.565	-1.577

Bonds of each atom but hydrogen, with their lengths:
C1: C2 1.205, H9 1.061
C2: C1 1.205, C3 1.464
C3: C2 1.464, N4 1.454, H10 1.092, H11 1.096
N4: C3 1.454, C5 1.288
C5: N4 1.288, C6 1.436, H12 1.095
C6: C5 1.436, C7 1.360, H13 1.078
C7: C6 1.360, N8 1.347, H14 1.082
N8: C7 1.347, H15 1.014, H16 1.000

Double bonds: N4=C5, C6=C7
Triple bond: C1#C2

SMILES: C#CC/N=C/C=C\N

atom	x (Å)	y (Å)	z (Å)
Cl1	-0.744	-3.516	6.385
C2	-0.568	-2.733	4.853
C3	-0.761	-3.461	3.684
C4	-0.622	-2.832	2.457
C5	-0.287	-1.474	2.373
C6	-0.129	-0.760	1.106
C7	-0.264	-1.281	-0.124
C8	-0.103	-0.566	-1.392
C9	-0.201	-1.291	-2.584
C10	-0.044	-0.656	-3.809
C11	0.212	0.707	-3.862
C12	0.310	1.457	-2.686
C13	0.582	2.913	-2.770
C14	1.417	3.598	-1.716
C15	-0.053	3.869	-1.790
C16	0.148	0.808	-1.465
C17	-0.099	-0.772	3.567
C18	-0.236	-1.388	4.805
H19	-1.019	-4.509	3.742
H20	-0.776	-3.412	1.559
H21	0.126	0.289	1.210
H22	-0.507	-2.333	-0.228
H23	-0.397	-2.354	-2.543
H24	-0.119	-1.226	-4.724
H25	0.334	1.200	-4.817
H26	0.701	3.283	-3.778
H27	2.096	4.371	-2.040
H28	1.780	2.980	-0.909
H29	-0.376	4.828	-2.165
H30	-0.690	3.435	-1.033
H31	0.216	1.382	-0.549
H32	0.160	0.278	3.524
H33	-0.090	-0.834	5.720

Bonds of each atom but hydrogen, with their lengths:
Cl1: C2 1.729
C2: Cl1 1.729, C3 1.391, C18 1.386
C3: C2 1.391, C4 1.386, H19 1.081
C4: C3 1.386, C5 1.401, H20 1.080
C5: C4 1.401, C6 1.463, C17 1.398
C6: C5 1.463, C7 1.343, H21 1.085
C7: C6 1.343, C8 1.465, H22 1.085
C8: C7 1.465, C9 1.399, C16 1.399
C9: C8 1.399, C10 1.389, H23 1.082
C10: C9 1.389, C11 1.388, H24 1.081
C11: C10 1.388, C12 1.398, H25 1.082
C12: C11 1.398, C13 1.484, C16 1.392
C13: C12 1.484, C14 1.509, C15 1.509, H26 1.080
C14: C13 1.509, C15 1.497, H27 1.079, H28 1.079
C15: C13 1.509, C14 1.497, H29 1.079, H30 1.080
C16: C8 1.399, C12 1.392, H31 1.083
C17: C5 1.398, C18 1.390, H32 1.082
C18: C2 1.386, C17 1.390, H33 1.080

Double bond: C6=C7
Aromatic bonds: C2:C3, C2:C18, C3:C4, C4:C5, C5:C17, C8:C9, C8:C16, C9:C10, C10:C11, C11:C12, C12:C16, C17:C18

SMILES: Clc1ccc(/C=C/c2cccc(C3CC3)c2)cc1